Calculated enthalpies of homolysis (isolated molecules, 298.15 K, some bonds left out, ±0.02 eV):

CC(C)c1ccc(O)nc1:

bond: radicals formed | enthalpy of homolysis (eV)
- C-C: [CH3] + C[CH]c1ccc(O)nc1 | 3.337
- C-H: C[C](C)c1ccc(O)nc1 + [H] | 3.785
- O-H: CC(C)c1ccc([O])nc1 + [H] | 4.134
- C-H: [CH2]C(C)c1ccc(O)nc1 + [H] | 4.407
- C-C: C[CH]C + Oc1cc[c]cn1 | 4.454
- C-H: CC(C)c1[c]nc(O)cc1 + [H] | 4.681
- C-H: CC(C)c1[c]cc(O)nc1 + [H] | 4.849
- C-H: CC(C)c1c[c]c(O)nc1 + [H] | 4.962
- C-O: CC(C)c1cc[c]nc1 + [OH] | 4.976

C=Cc1ncccc1NC(C)=O:

- C-N: C=Cc1ncccc1[NH] + C[C]=O | 3.502
- C-C: C=Cc1ncccc1N[C]=O + [CH3] | 3.832
- N-H: C=Cc1ncccc1[N]C(C)=O + [H] | 4.082
- C-H: [CH2]C(=O)Nc1cccnc1C=C + [H] | 4.257
- C-H: C=[C]c1ncccc1NC(C)=O + [H] | 4.419
- C-H: C=Cc1n[c]ccc1NC(C)=O + [H] | 4.664
- C-N: C=Cc1[c]cccn1 + CC([NH])=O | 4.673
- C-H: [CH]=Cc1ncccc1NC(C)=O + [H] | 4.680
- C-C: [CH]=C + CC(=O)Nc1[c]nccc1 | 4.732
- C-H: C=Cc1ncc[c]c1NC(C)=O + [H] | 4.887
- C-H: C=Cc1nc[c]cc1NC(C)=O + [H] | 4.915

CC(=O)C(O)OC(F)(F)F:

- C-C: C[C]=O + O[CH]OC(F)(F)F | 3.576
- C-O: CC(=O)[CH]O + [O]C(F)(F)F | 3.590
- C-H: CC(=O)[C](O)OC(F)(F)F + [H] | 3.733
- C-C: [CH3] + O=[C]C(O)OC(F)(F)F | 3.937
- C-O: CC(=O)[CH]OC(F)(F)F + [OH] | 3.990
- C-H: [CH2]C(=O)C(O)OC(F)(F)F + [H] | 4.166
- O-H: CC(=O)C([O])OC(F)(F)F + [H] | 4.570
- C-F: CC(=O)C(O)O[C](F)F + [F] | 5.538

CC(C)(C)COC(=N)CCC#N:

- C-C: [CH2]C(=N)OCC(C)(C)C + [CH2]C#N | 3.317
- C-O: [CH2]C(C)(C)C + N#CCCC(=N)[O] | 3.613
- C-C: C[C](C)C + [CH2]OC(=N)CCC#N | 3.816
- C-C: [CH3] + C[C](C)COC(=N)CCC#N | 3.829
- C-H: CC(C)(C)COC(=N)[CH]CC#N + [H] | 4.054
- C-H: CC(C)(C)COC(=N)C[CH]C#N + [H] | 4.056
- C-C: CC(C)(C)CO[C]=N + [CH2]CC#N | 4.089
- C-O: CC(C)(C)C[O] + N#CCC[C]=N | 4.190
- N-H: CC(C)(C)COC(=[N])CCC#N + [H] | 4.266
- C-H: CC(C)(C)[CH]OC(=N)CCC#N + [H] | 4.293
- C-H: [CH2]C(C)(C)COC(=N)CCC#N + [H] | 4.445
- C-C: [CH2]CC(=N)OCC(C)(C)C + [C]#N | 5.231

CCOC#CC1CO1:

- C-O: [CH2]C + [O]C#CC1CO1 | 2.193
- C-C: [CH3] + [CH2]OC#CC1CO1 | 3.981
- C-H: CCOC#C[C]1CO1 + [H] | 4.219
- C-H: C[CH]OC#CC1CO1 + [H] | 4.270
- C-H: [CH2]COC#CC1CO1 + [H] | 4.472
- C-H: CCOC#CC1[CH]O1 + [H] | 4.481
- C-O: CC[O] + [C]#CC1CO1 | 4.962
- C-C: [C]#COCC + [CH]1CO1 | 5.183

C=CC(OC=N)OC(F)(F)F:

- C-O: C=C[CH]OC(F)(F)F + N=C[O] | 2.933
- C-O: C=C[CH]OC=N + [O]C(F)(F)F | 3.633
- C-H: C=C[C](OC=N)OC(F)(F)F + [H] | 3.885
- C-O: C=CC([O])OC(F)(F)F + [CH]=N | 4.147
- N-H: C=CC(OC=[N])OC(F)(F)F + [H] | 4.294
- C-H: C=CC(O[C]=N)OC(F)(F)F + [H] | 4.387
- C-O: C=CC([O])OC=N + F[C](F)F | 4.400
- C-C: [CH]=C + N=CO[CH]OC(F)(F)F | 4.426
- C-H: C=[C]C(OC=N)OC(F)(F)F + [H] | 4.834
- C-H: [CH]=CC(OC=N)OC(F)(F)F + [H] | 4.845
- C-F: C=CC(OC=N)O[C](F)F + [F] | 5.512